Bonds broken and formed (computed, isolated molecules, 298.15 K, bond dissociation enthalpies in kJ/mol, ±2 kJ/mol)

CSCC(O)=NO + hydrogen bromide, Br → CSCBr + OC=NO: ΔH 42.2 kJ/mol
  broken: C-C in CSCC(O)=NO 416.1, Br-H in hydrogen bromide, Br 364.7
  formed: C-Br in CSCBr 262.0, C-H in OC=NO 476.6

C[Si](C)(C)C(CS(C)(=O)=O)=NO + methane, C → CN=C(CS(C)(=O)=O)[Si](C)(C)C + water, O: ΔH -91.2 kJ/mol
  broken: N-O in C[Si](C)(C)C(CS(C)(=O)=O)=NO 248.4, C-H in methane, C 438.0
  formed: N-C in CN=C(CS(C)(=O)=O)[Si](C)(C)C 281.2, O-H in water, O 496.4